**Weakest bonds of unstable molecules, calculated (gas phase, 298.15 K, ±0.5 kcal/mol)**

{"molecule": "NCCC(O)CO[N+](=O)[O-]", "weakest_bond": "N-O", "bond_dissociation_enthalpy_kcal_per_mol": 39.9}
{"molecule": "CC(OO)c1ccc(C(F)(F)F)cc1", "weakest_bond": "O-O", "bond_dissociation_enthalpy_kcal_per_mol": 45.9}